Bond strengths (calculated, isolated molecules, 298.15 K, ±0.5 kcal/mol)

Oc1ccc2cccc(Br)c2c1

bond	radicals formed	bond dissociation enthalpy (kcal/mol)
C-Br	Oc1ccc2ccc[c]c2c1 + [Br]	82.7
O-H	[O]c1ccc2cccc(Br)c2c1 + [H]	86.5
C-O	[OH] + Brc1cccc2cc[c]cc12	112.4
C-H	Oc1ccc2c[c]cc(Br)c2c1 + [H]	113.3
C-H	Oc1c[c]c2cccc(Br)c2c1 + [H]	113.4
C-H	Oc1ccc2[c]ccc(Br)c2c1 + [H]	113.5
C-H	Oc1ccc2cc[c]c(Br)c2c1 + [H]	113.7
C-H	Oc1[c]c2c(Br)cccc2cc1 + [H]	114.3
C-H	Oc1[c]cc2cccc(Br)c2c1 + [H]	114.3

CN(C)CS(=O)(=O)NCN

bond	radicals formed	bond dissociation enthalpy (kcal/mol)
C-S	[CH2]N(C)C + NCN[S](=O)=O	65.5
N-S	CN(C)C[S](=O)=O + [NH]CN	66.4
C-N	[CH3] + C[N]CS(=O)(=O)NCN	78.4
C-N	C[N]C + [CH2]S(=O)(=O)NCN	82.7
C-N	[CH2]NS(=O)(=O)CN(C)C + [NH2]	84.5
C-N	CN(C)CS([NH])(=O)=O + [CH2]N	86.1
C-H	CN(C)[CH]S(=O)(=O)NCN + [H]	91.4
C-H	CN(C)CS(=O)(=O)N[CH]N + [H]	92.9
C-H	[CH2]N(C)CS(=O)(=O)NCN + [H]	93.5
N-H	CN(C)CS(=O)(=O)NC[NH] + [H]	101.9
N-H	CN(C)CS(=O)(=O)[N]CN + [H]	104.2

O=P(O)(O)C=CCCc1ccccc1

bond	radicals formed	bond dissociation enthalpy (kcal/mol)
C-C	[CH2]C=CP(=O)(O)O + [CH2]c1ccccc1	66.0
C-H	O=P(O)(O)C=C[CH]Cc1ccccc1 + [H]	87.5
C-H	O=P(O)(O)C=CC[CH]c1ccccc1 + [H]	91.3
C-C	[CH]=CP(=O)(O)O + [CH2]Cc1ccccc1	105.1
C-H	O=P(O)(O)C=[C]CCc1ccccc1 + [H]	105.5
C-P	O=[P](O)O + [CH]=CCCc1ccccc1	105.7
C-C	[CH2]CC=CP(=O)(O)O + [c]1ccccc1	105.9
C-H	O=P(O)(O)[C]=CCCc1ccccc1 + [H]	107.2
C-H	O=P(O)(O)C=CCCc1[c]cccc1 + [H]	112.7
C-H	O=P(O)(O)C=CCCc1c[c]ccc1 + [H]	112.8
C-H	O=P(O)(O)C=CCCc1cc[c]cc1 + [H]	113.1
O-H	[O]P(=O)(O)C=CCCc1ccccc1 + [H]	116.9
O-P	O=[P](O)C=CCCc1ccccc1 + [OH]	122.7

CC(CCl)c1ncns1

bond	radicals formed	bond dissociation enthalpy (kcal/mol)
C-C	C[CH]c1ncns1 + [CH2]Cl	75.1
C-C	[CH3] + ClC[CH]c1ncns1	78.6
C-Cl	[CH2]C(C)c1ncns1 + [Cl]	84.8
C-H	C[C](CCl)c1ncns1 + [H]	85.2
C-H	CC([CH]Cl)c1ncns1 + [H]	98.6
C-H	[CH2]C(CCl)c1ncns1 + [H]	102.6
C-C	C[CH]CCl + [c]1ncns1	103.0
C-H	CC(CCl)c1n[c]ns1 + [H]	113.4

C#CC1COC(=O)C1C(F)(F)F

bond	radicals formed	bond dissociation enthalpy (kcal/mol)
C-H	C#C[C]1COC(=O)C1C(F)(F)F + [H]	87.7
C-C	C#CC1[CH]C(=O)OC1 + F[C](F)F	92.0
C-H	C#CC1[CH]OC(=O)C1C(F)(F)F + [H]	99.4
C-H	C#CC1COC(=O)[C]1C(F)(F)F + [H]	99.6
C-C	[C]#C + O=C1OC[CH]C1C(F)(F)F	122.1
C-F	C#CC1COC(=O)C1[C](F)F + [F]	126.0
C-H	[C]#CC1COC(=O)C1C(F)(F)F + [H]	134.1

C=COC(F)(F)F

bond	radicals formed	bond dissociation enthalpy (kcal/mol)
C-O	C=C[O] + F[C](F)F	80.6
C-O	[CH]=C + [O]C(F)(F)F	109.6
C-H	C=[C]OC(F)(F)F + [H]	112.2
C-H	[CH]=COC(F)(F)F + [H]	115.0
C-F	C=CO[C](F)F + [F]	127.9

C=Cc1nnsn1

bond	radicals formed	bond dissociation enthalpy (kcal/mol)
C-H	C=[C]c1nnsn1 + [H]	108.9
C-H	[CH]=Cc1nnsn1 + [H]	112.8
C-C	[CH]=C + [c]1nnsn1	122.5